**Torsional energies (computed, gas phase, the rest relaxed at each angle, atoms numbered as in the SMILES, hydrogens last, machine-learned potential, ±0.1 kcal/mol)**

CC(C)(C)[C@@H]1CNC1=O:

C1-C2-C5-C6 angle (degrees): relative energy (kcal/mol)
- 0: 5.6
- 30: 1.9
- 60: 0.0
- 90: 3.9
- 120: 5.7
- 150: 2.0
- 180: 0.0
- 210: 3.9
- 240: 5.6
- 270: 1.8
- 300: 0.1
- 330: 4.0

Clc1ccc(CBr)cc1:

C4-C5-C6-Br7 angle (degrees): relative energy (kcal/mol)
- 0: 2.0
- 30: 1.4
- 60: 0.5
- 90: 0.0
- 120: 0.4
- 150: 1.4
- 180: 2.0
- 210: 1.4
- 240: 0.4
- 270: 0.0
- 300: 0.5
- 330: 1.4